Computed conformers (isolated molecules, atoms numbered as in the SMILES, hydrogens last, ±0.004 eV)

CS/C=C/C(=O)OC[S@](C)=O

conformer: shape, relative energy (eV)
1: C1-S2-C3-C4 179°; C3-C4-C5-O6 173°; C4-C5-O7-C8 175°; C5-O7-C8-S9 -106°; O7-C8-S9-C10 55°, 0.000
2: C1-S2-C3-C4 -177°; C3-C4-C5-O6 1°; C4-C5-O7-C8 180°; C5-O7-C8-S9 -104°; O7-C8-S9-C10 52°, 0.000
3: C1-S2-C3-C4 175°; C3-C4-C5-O6 173°; C4-C5-O7-C8 175°; C5-O7-C8-S9 -105°; O7-C8-S9-C10 56°, 0.000
4: C1-S2-C3-C4 -179°; C3-C4-C5-O6 0°; C4-C5-O7-C8 180°; C5-O7-C8-S9 -88°; O7-C8-S9-C10 -64°, 0.003
5: C1-S2-C3-C4 178°; C3-C4-C5-O6 -1°; C4-C5-O7-C8 -179°; C5-O7-C8-S9 84°; O7-C8-S9-C10 -169°, 0.015

CC(=O)OCC(=O)C[C@H](O)[C@H]1CO1

1: C1-C2-O4-C5 173°; C2-O4-C5-C6 -74°; O4-C5-C6-O7 -3°; C5-C6-C8-C9 101°; C6-C8-C9-O10 -64°; hydrogen bond O10-H···O13 2.24 Å, 0.000
2: C1-C2-O4-C5 174°; C2-O4-C5-C6 -68°; O4-C5-C6-O7 -16°; C5-C6-C8-C9 174°; C6-C8-C9-O10 -171°; hydrogen bond O10-H···O13 2.15 Å, 0.004
3: C1-C2-O4-C5 175°; C2-O4-C5-C6 -71°; O4-C5-C6-O7 -11°; C5-C6-C8-C9 158°; C6-C8-C9-O10 61°; hydrogen bond O10-H···O7 2.04 Å, 0.014
4: C1-C2-O4-C5 177°; C2-O4-C5-C6 78°; O4-C5-C6-O7 -174°; C5-C6-C8-C9 175°; C6-C8-C9-O10 -171°; hydrogen bond O10-H···O13 2.15 Å, 0.026
5: C1-C2-O4-C5 -174°; C2-O4-C5-C6 75°; O4-C5-C6-O7 -4°; C5-C6-C8-C9 157°; C6-C8-C9-O10 60°; hydrogen bond O10-H···O7 2.02 Å, 0.029

CC(=O)OCC(=O)C[C@H](O)[C@@H]1CO1

1: C1-C2-O4-C5 175°; C2-O4-C5-C6 -72°; O4-C5-C6-O7 -4°; C5-C6-C8-C9 -73°; C6-C8-C9-O10 75°, 0.000
2: C1-C2-O4-C5 174°; C2-O4-C5-C6 -73°; O4-C5-C6-O7 -3°; C5-C6-C8-C9 105°; C6-C8-C9-O10 -63°, 0.001
3: C1-C2-O4-C5 174°; C2-O4-C5-C6 -72°; O4-C5-C6-O7 -5°; C5-C6-C8-C9 -170°; C6-C8-C9-O10 -170°, 0.005
4: C1-C2-O4-C5 174°; C2-O4-C5-C6 -73°; O4-C5-C6-O7 -1°; C5-C6-C8-C9 -169°; C6-C8-C9-O10 -66°; hydrogen bond O10-H···O7 2.13 Å, 0.016
5: C1-C2-O4-C5 -174°; C2-O4-C5-C6 71°; O4-C5-C6-O7 7°; C5-C6-C8-C9 80°; C6-C8-C9-O10 -77°, 0.034

FC(F)[C@]12C[C@H](/N=N/[C@H]3CCNN3)C[C@@H]1NCO2

1: F1-C2-C4-C5 170°; C5-C6-N7-N8 117°; N7-N8-C9-C10 122°, 0.000
2: F1-C2-C4-C5 44°; C5-C6-N7-N8 116°; N7-N8-C9-C10 120°, 0.090
3: F1-C2-C4-C5 178°; C5-C6-N7-N8 129°; N7-N8-C9-C10 -116°, 0.195
4: F1-C2-C4-C5 179°; C5-C6-N7-N8 126°; N7-N8-C9-C10 127°, 0.203
5: F1-C2-C4-C5 49°; C5-C6-N7-N8 129°; N7-N8-C9-C10 128°, 0.315

FC(F)[C@]12C[C@H](/N=N/[C@@H]3CCNN3)C[C@H]1NCO2

1: F1-C2-C4-C5 178°; C5-C6-N7-N8 120°; N7-N8-C9-C10 -132°, 0.000
2: F1-C2-C4-C5 66°; C5-C6-N7-N8 129°; N7-N8-C9-C10 -114°, 0.009
3: F1-C2-C4-C5 -177°; C5-C6-N7-N8 124°; N7-N8-C9-C10 -128°, 0.071
4: F1-C2-C4-C5 -52°; C5-C6-N7-N8 -124°; N7-N8-C9-C10 -126°, 0.075

NS(=O)(=O)c1nnc(/C=N/c2ccnc(NCc3cc[nH]c3)c2)[nH]1

1: H25-N1-S2-O3 178°; N1-S2-C5-N6 -9°; N7-C8-C9-N10 180°; C9-N10-C11-C12 42°; N14-C15-N16-C17 177°, 0.000
2: H25-N1-S2-O3 -47°; N1-S2-C5-N6 8°; N7-C8-C9-N10 180°; C9-N10-C11-C12 -135°; N14-C15-N16-C17 -12°, 0.021
3: H25-N1-S2-O3 -46°; N1-S2-C5-N6 16°; N7-C8-C9-N10 -179°; C9-N10-C11-C12 -135°; N14-C15-N16-C17 -19°, 0.021
4: H25-N1-S2-O3 176°; N1-S2-C5-N6 -22°; N7-C8-C9-N10 178°; C9-N10-C11-C12 -40°; N14-C15-N16-C17 -7°, 0.025
5: H25-N1-S2-O3 -180°; N1-S2-C5-N6 -22°; N7-C8-C9-N10 178°; C9-N10-C11-C12 132°; N14-C15-N16-C17 20°, 0.030